# Bonds broken and formed (computed, isolated molecules, 298.15 K, bond dissociation enthalpies in kcal/mol, from a machine-learned potential, ±0.6 kcal/mol)

C=Cc1cccc(C(=O)CC)c1 + hydrogen sulfide (S) → C=CS + CCC(=O)c1ccccc1; broken C-C in C=Cc1cccc(C(=O)CC)c1 115.9, S-H in hydrogen sulfide (S) 90.9; formed C-S in C=CS 86.2, C-H in CCC(=O)c1ccccc1 112.7; ΔH 206.8 - 198.9 = 7.9 kcal/mol